**Geometry (computed, gas phase, Å, at the energy minimum)**

C=CCC(N)(C#N)CC=C, C8H12N2:

22
C8H12N2
C 0.92 0.07 -0.27
H -0.17 0.48 4.08
N -1.13 -2.73 -0.12
C -1.32 0.60 0.80
C -0.40 0.87 3.10
C -0.89 -1.60 -0.21
N -1.08 0.39 -1.61
H -1.20 -0.93 2.39
H -2.39 0.49 0.63
C -0.60 -0.15 -0.34
H 1.66 -1.76 -1.26
H 1.09 1.14 -0.37
H 2.82 -0.66 -3.09
C -0.97 0.11 2.17
H -0.16 1.91 2.91
C 2.30 -0.09 -2.34
H -0.58 -0.03 -2.38
H -2.07 0.17 -1.73
H -1.07 1.65 0.69
C 1.66 -0.68 -1.33
H 2.32 0.99 -2.44
H 1.26 -0.24 0.72

Rotational constants (GHz): 1.745, 0.916, 0.790

CCC/C=C/c1cccc(C(C)(C)C)c1, C15H22:

37
C15H22
C -0.55 0.26 -0.75
H -3.75 -0.50 -1.50
H -1.57 2.54 -1.90
C -2.23 0.59 -2.61
H -0.98 2.12 -3.51
C -1.06 -0.16 -1.98
C 0.99 0.16 1.17
C 0.60 -1.92 -1.96
H -3.21 0.98 -0.70
C -1.83 2.05 -2.84
H -1.00 1.12 -0.26
H 1.56 -1.16 4.34
H 3.02 -0.90 6.36
C 2.50 0.35 3.15
H 0.36 0.93 1.61
C 0.52 -0.37 -0.12
H 1.05 -2.79 -2.43
H 2.30 0.64 5.92
H 2.74 -0.96 1.41
C 2.99 -0.14 5.59
H -3.47 0.56 -4.37
C -2.64 -0.01 -3.95
H 3.23 -1.51 3.94
H -2.66 2.60 -3.28
H 1.91 -2.01 -0.27
H -4.28 1.08 -2.11
H 3.98 0.30 5.51
H -1.83 0.02 -4.67
C 2.09 -0.21 1.83
H 1.80 1.15 3.44
C -3.44 0.53 -1.67
C -0.47 -1.27 -2.58
C 1.09 -1.48 -0.74
H -0.82 -1.64 -3.52
H 3.49 0.81 3.07
H -2.97 -1.04 -3.85
C 2.55 -0.71 4.25

Rotational constants (GHz): 1.420, 0.212, 0.195

CCC/C=C\c1cccc(C(C)(C)C)c1, C15H22:

37
C15H22
H -0.39 1.49 -1.57
H -2.89 1.24 -1.18
C -0.68 -3.06 -0.28
H 0.98 4.15 -0.86
H -1.54 -3.66 0.02
C 0.84 0.13 0.24
C 1.87 2.35 -0.35
C 0.85 3.07 -0.83
C -0.45 2.56 -1.36
H 0.91 -3.53 1.92
C 0.90 -1.25 0.37
H -1.31 -0.50 1.94
H 4.14 -1.67 -0.58
C 0.07 -2.86 2.09
C 1.94 0.89 -0.20
H 0.14 -3.74 -0.52
C 3.21 -1.16 -0.35
C 2.10 -1.89 0.06
H -3.18 2.80 -1.95
H -0.95 -2.52 -1.20
H -3.77 2.50 -0.32
H -1.70 3.91 -0.24
C -0.30 -2.08 0.83
H 4.00 0.79 -0.80
C -1.63 2.84 -0.43
H 2.77 2.89 -0.06
H 2.19 -2.96 0.15
H -2.34 -1.85 1.47
H -1.44 2.37 0.54
H -1.85 -0.66 0.26
C 3.13 0.23 -0.47
H 0.34 -2.19 2.90
C -1.52 -1.21 1.14
H -0.78 -3.47 2.42
C -2.94 2.32 -1.00
H -0.66 3.05 -2.32
H -0.06 0.66 0.50

Rotational constants (GHz): 0.714, 0.444, 0.301

COc1ccc([C@@H](O)/C=C/C(=O)CCO)cc1, C13H16O4:

33
C13H16O4
H -0.96 2.61 1.96
C -1.22 1.57 -2.07
C 0.19 -0.34 1.58
C 0.56 3.36 -4.67
C 0.20 1.15 1.43
C -0.72 -1.02 2.29
C 1.07 2.26 -0.67
C 0.14 -4.80 1.93
H -2.11 1.32 -2.63
H 1.74 3.20 -2.47
C -1.08 1.20 -0.75
H -0.48 -4.76 3.73
C 0.94 2.64 -2.01
H 1.32 -3.01 2.10
O 0.27 -5.16 3.29
H 0.72 4.32 -4.19
O -0.85 1.69 2.22
H 0.33 -3.07 0.65
H 1.50 2.81 -4.71
H -1.87 0.64 -0.26
H 0.98 -0.85 1.06
H -0.83 -5.10 1.53
H 1.96 2.53 -0.12
O -0.44 2.61 -4.01
C 0.07 1.54 -0.03
H 0.91 -5.35 1.39
C -0.72 -2.49 2.42
C 0.34 -3.31 1.72
H 0.20 3.51 -5.68
O -1.58 -3.03 3.09
C -0.21 2.29 -2.71
H 1.17 1.52 1.79
H -1.52 -0.50 2.81

Rotational constants (GHz): 0.987, 0.163, 0.151